Calculated positions (Å), a molecule relaxed and distorted. Atoms in the order of the SMILES, hydrogens last

# O=C1N[C@@H](CCO)[C@@H]1Cc1ccccc1

Relaxed:
30
positions
O -0.95 -2.68 3.19
C -0.49 -2.35 2.13
N 0.39 -2.93 1.27
C 0.39 -1.83 0.29
C -0.10 -2.21 -1.09
C -0.28 -1.02 -2.01
O 0.94 -0.36 -2.28
C -0.62 -1.11 1.23
C -0.17 0.19 1.87
C -0.02 1.29 0.86
C 1.24 1.67 0.39
C 1.37 2.65 -0.59
C 0.24 3.26 -1.13
C -1.02 2.90 -0.66
C -1.15 1.92 0.33
H 0.91 -3.79 1.33
H 1.35 -1.32 0.24
H -1.05 -2.74 -0.99
H 0.61 -2.90 -1.55
H -1.01 -0.32 -1.58
H -0.68 -1.36 -2.96
H 1.03 0.39 -1.68
H -1.61 -1.01 0.78
H 0.79 0.02 2.37
H -0.89 0.47 2.64
H 2.12 1.20 0.80
H 2.35 2.93 -0.95
H 0.34 4.01 -1.89
H -1.91 3.37 -1.06
H -2.13 1.65 0.69

2.36 eV higher:
30
positions
O -0.90 -2.75 3.13
C -0.46 -2.37 2.11
N 0.36 -2.92 1.28
C 0.36 -1.83 0.33
C -0.12 -2.13 -1.08
C -0.24 -1.05 -2.02
O 0.91 -0.38 -2.26
C -0.65 -1.17 1.23
C -0.12 0.22 1.80
C 0.05 1.32 0.82
C 1.25 1.67 0.38
C 1.36 2.64 -0.65
C 0.35 3.30 -1.11
C -1.00 2.90 -0.63
C -1.16 1.97 0.34
H 0.88 -3.77 1.38
H 1.34 -1.27 0.22
H -1.10 -2.76 -0.94
H 0.65 -2.92 -1.63
H -1.13 -0.29 -1.55
H -0.75 -1.28 -2.96
H 1.04 0.38 -1.70
H -1.62 -1.04 0.77
H 0.73 0.10 2.38
H -0.89 0.48 2.64
H 2.12 1.21 0.77
H 2.32 2.97 -1.00
H 0.38 4.03 -1.97
H -1.96 3.37 -1.06
H -2.11 1.61 0.63